## Bonds broken and formed (calculated, isolated molecules, 298.15 K, bond dissociation enthalpies in kJ/mol, ±2 kJ/mol)

C#CCNC(=O)COC + hydrogen sulfide, S -> C#CCNC(=O)CS + methanol, CO; broken C-O in C#CCNC(=O)COC 346.1, S-H in hydrogen sulfide, S 380.5; formed C-S in C#CCNC(=O)CS 298.9, O-H in methanol, CO 438.1; ΔH 726.6 - 737.0 = -10.4 kJ/mol

CC(C)CC(C)C=O + methane, C -> CC(=O)C(C)CC(C)C + hydrogen, [H][H]; broken C-H in CC(C)CC(C)C=O 371.8, C-H in methane, C 438.0; formed C-C in CC(=O)C(C)CC(C)C 350.3, H-H in hydrogen, [H][H] 435.4; ΔH 809.8 - 785.7 = 24.1 kJ/mol